Isomers, calculated (isolated molecules, 298.15 K)

C10H10N2O3 (±0.011 eV)

isomer                                   enthalpy above the lowest of these (eV)
Nc1ccc([C@@H](C=O)/C=C/[N+](=O)[O-])cc1  0.000
Nc1ccc([C@@H](C=O)/C=C\[N+](=O)[O-])cc1  0.040

C19H23NS (±0.013 eV)

isomer                                   enthalpy above the lowest of these (eV)
CC[C@@H]1SCC[C@@H]1Cc1cccc(Cc2cccnc2)c1  0.100
CC[C@@H]1SCC[C@H]1Cc1cccc(Cc2cccnc2)c1   0.000

C6H9F (±0.007 eV)

isomer        enthalpy above the lowest of these (eV)
FC/C=C/C1CC1  0.000
FC/C=C\C1CC1  0.061

C8H15N3O2S (±0.01 eV)

isomer                                            enthalpy above the lowest of these (eV)
CS[C@@H]1C[C@@H]2CNC[C@H](N)[C@@]21[N+](=O)[O-]   0.162
CS[C@@H]1C[C@@H]2CNC[C@@H](N)[C@@]21[N+](=O)[O-]  0.000
CS[C@@H]1C[C@H]2CNC[C@@H](N)[C@@]21[N+](=O)[O-]   0.638
CS[C@@H]1C[C@@H]2CNC[C@@H](N)[C@]21[N+](=O)[O-]   0.576

C6H10O2S2 (±0.02 eV)

isomer                          enthalpy above the lowest of these (eV)
C[S@@](=O)/C=C/C=C/[S@@](C)=O   0.000
C=C(/C=C/[S@@](C)=O)[S@@](C)=O  0.032

C11H15NO (±0.01 eV)

isomer                  enthalpy above the lowest of these (eV)
COC/C=C(\C)c1ccc(N)cc1  0.037
COC/C=C(/C)c1ccc(N)cc1  0.000